**Reaction thermochemistry, calculated (gas phase, 298.15 K, ±4 kJ/mol)**

reaction: heat of reaction (kJ/mol) | Gibbs energy of reaction (kJ/mol)
N#Cc1nc2ccc(CO)cc2[nH]1 + O[N+](=O)[O-] -> N#Cc1nc2ccc(CO)c([N+](=O)[O-])c2[nH]1 + O: -124 | -114
CC(C)(C)CNS(=O)(=O)c1cccc(C(N)=O)c1 + O[N+](=O)[O-] -> CC(C)(C)CNS(=O)(=O)c1cc(C(N)=O)cc([N+](=O)[O-])c1 + O: -115 | -108